Reaction energies (computed, gas phase, 298.15 K, ±0.5 to 1.1 kcal/mol):

reaction: reaction enthalpy (kcal/mol); Gibbs energy of reaction (kcal/mol)
- CC(C)C1CCN1 + methane, C = ethane, CC + CCC1CCN1: 4.8; 3.8
- CC(C)C1CCN1 + chlorine, ClCl = CC(C)(Cl)C1CCN1 + hydrogen chloride, Cl: -33.3; -32.4
- CN(C)NC(=O)NC1CCC1 + chlorine, ClCl = CN(C)NC(=O)NC1(Cl)CCC1 + hydrogen chloride, Cl: -32.7; -31.5
- CN(C)NC(=O)NC1CCC1 + water, O = CN(C)NC(=O)O + aminocyclobutane, NC1CCC1: 7.5; 6.4
- CCC(C(=O)NCCN)C(=O)OC + water, O = CCC(C(=O)O)C(=O)OC + NCCN: 9.1; 7.9
- CCC(C(=O)NCCN)C(=O)OC + methane, C = ethane, CC + COC(=O)C(C)C(=O)NCCN: 2.9; 1.8
- C=COCC(=C)C + water, O = C=COCC(C)CO: -8.1; 3.6
- C=COCC(=C)C + 1,3-butadiene, C=CC=C = C=C(C)COC1CC=CCC1: -37.6; -22.8
- COC(=O)COC(=O)c1ccccc1 + chlorine, ClCl = COC(=O)C(Cl)OC(=O)c1ccccc1 + hydrogen chloride, Cl: -25.2; -24.6
- COC(=O)COC(=O)c1ccccc1 + methane, C = methoxycarbonylbenzene, COC(=O)c1ccccc1 + methyl acetate, COC(C)=O: 1.5; -2.0
- CC(=O)OCc1cccc(Oc2ccccc2)c1 + chlorine, ClCl = CC(=O)OCc1cc(Cl)cc(Oc2ccccc2)c1 + hydrogen chloride, Cl: -28.5; -28.2
- CC(=O)OCc1cccc(Oc2ccccc2)c1 + nitric acid, O[N+](=O)[O-] = CC(=O)OCc1cccc(Oc2ccccc2)c1[N+](=O)[O-] + water, O: -24.6; -23.0
- CC(=O)NC(CS)N=O + methane, C = CC(=O)NC(C)N=O + methanethiol, CS: 3.1; 0.9
- CC(=O)NC(CS)N=O + chlorine, ClCl = O=NC(CS)NC(=O)CCl + hydrogen chloride, Cl: -25.3; -24.0
- CS(=O)(=O)c1nc(C#N)cs1 + chlorine, ClCl = CS(=O)(=O)c1nc(C#N)c(Cl)s1 + hydrogen chloride, Cl: -22.2; -21.8
- CS(=O)(=O)c1nc(C#N)cs1 + chlorine, ClCl = N#Cc1csc(S(=O)(=O)CCl)n1 + hydrogen chloride, Cl: -22.3; -21.6